# Computed heats of reaction (isolated molecules, 298.15 K, ±0.5 to 1 kcal/mol)

{"reaction": "CN(C)N1CCOC(F)C1 + ClCl (chlorine) -> CN(C)N1CC(F)OC(Cl)C1 + Cl (hydrogen chloride)", "type": "chlorination of a saturated carbon", "reaction_enthalpy_kcal_per_mol": -31.3, "gibbs_energy_of_reaction_kcal_per_mol": -30.8}
{"reaction": "CN(C)N1CCOC(F)C1 + ClCl (chlorine) -> CN(C)N1CCOC(F)C1Cl + Cl (hydrogen chloride)", "type": "chlorination of a saturated carbon", "reaction_enthalpy_kcal_per_mol": -31.2, "gibbs_energy_of_reaction_kcal_per_mol": -30.5}
{"reaction": "N=C(CCN)OCc1ccccc1 + [H][H] (hydrogen) -> NCCC(N)OCc1ccccc1", "type": "hydrogenation of the C=N bond", "reaction_enthalpy_kcal_per_mol": -12.5, "gibbs_energy_of_reaction_kcal_per_mol": -4.1}
{"reaction": "N=C(CCN)OCc1ccccc1 + ClCl (chlorine) -> N=C(CCN)OC(Cl)c1ccccc1 + Cl (hydrogen chloride)", "type": "chlorination of a saturated carbon", "reaction_enthalpy_kcal_per_mol": -28.5, "gibbs_energy_of_reaction_kcal_per_mol": -28.2}
{"reaction": "N=C(CCN)OCc1ccccc1 + C (methane) -> COC(=N)CCN + Cc1ccccc1 (toluene)", "type": "exchange of groups with methane", "reaction_enthalpy_kcal_per_mol": 4.9, "gibbs_energy_of_reaction_kcal_per_mol": 1.2}
{"reaction": "N=C(CCN)OCc1ccccc1 + ClCl (chlorine) -> N=C(CCN)OCc1ccc(Cl)cc1 + Cl (hydrogen chloride)", "type": "chlorination of the aromatic ring", "reaction_enthalpy_kcal_per_mol": -29.6, "gibbs_energy_of_reaction_kcal_per_mol": -29.1}
{"reaction": "N=C(CCN)OCc1ccccc1 + O[N+](=O)[O-] (nitric acid) -> N=C(CCN)OCc1cccc([N+](=O)[O-])c1 + O (water)", "type": "nitration of the aromatic ring with nitric acid", "reaction_enthalpy_kcal_per_mol": -30.3, "gibbs_energy_of_reaction_kcal_per_mol": -28.7}
{"reaction": "N=C(CCN)OCc1ccccc1 + O[N+](=O)[O-] (nitric acid) -> N=C(CCN)OCc1ccccc1[N+](=O)[O-] + O (water)", "type": "nitration of the aromatic ring with nitric acid", "reaction_enthalpy_kcal_per_mol": -27.5, "gibbs_energy_of_reaction_kcal_per_mol": -25.9}
{"reaction": "N=C(CCN)OCc1ccccc1 + ClCl (chlorine) -> N=C(CC(N)Cl)OCc1ccccc1 + Cl (hydrogen chloride)", "type": "chlorination of a saturated carbon", "reaction_enthalpy_kcal_per_mol": -34.4, "gibbs_energy_of_reaction_kcal_per_mol": -34.1}
{"reaction": "N=C(CCN)OCc1ccccc1 + C (methane) -> CC(=N)OCc1ccccc1 + CCN (ethylamine)", "type": "exchange of groups with methane", "reaction_enthalpy_kcal_per_mol": 4.0, "gibbs_energy_of_reaction_kcal_per_mol": 1.0}
{"reaction": "COc1ccc(-c2ncccc2C2CC2)cc1 + ClCl (chlorine) -> COc1ccc(-c2ncccc2C2CC2Cl)cc1 + Cl (hydrogen chloride)", "type": "chlorination of a saturated carbon", "reaction_enthalpy_kcal_per_mol": -28.8, "gibbs_energy_of_reaction_kcal_per_mol": -27.9}
{"reaction": "COc1ccc(-c2ncccc2C2CC2)cc1 + O[N+](=O)[O-] (nitric acid) -> COc1ccc(-c2nc([N+](=O)[O-])ccc2C2CC2)cc1 + O (water)", "type": "nitration of the aromatic ring with nitric acid", "reaction_enthalpy_kcal_per_mol": -30.0, "gibbs_energy_of_reaction_kcal_per_mol": -28.5}
{"reaction": "COc1ccc(-c2ncccc2C2CC2)cc1 + ClCl (chlorine) -> COc1ccc(-c2nc(Cl)ccc2C2CC2)cc1 + Cl (hydrogen chloride)", "type": "chlorination of the aromatic ring", "reaction_enthalpy_kcal_per_mol": -31.3, "gibbs_energy_of_reaction_kcal_per_mol": -30.7}
{"reaction": "COc1ccc(-c2ncccc2C2CC2)cc1 + [H][H] (hydrogen) -> CCCc1cccnc1-c1ccc(OC)cc1", "type": "opening of the three-membered ring with hydrogen", "reaction_enthalpy_kcal_per_mol": -35.7, "gibbs_energy_of_reaction_kcal_per_mol": -28.0}
{"reaction": "COc1ccc(-c2ncccc2C2CC2)cc1 + ClCl (chlorine) -> COc1ccc(-c2ncccc2C2(Cl)CC2)cc1 + Cl (hydrogen chloride)", "type": "chlorination of a saturated carbon", "reaction_enthalpy_kcal_per_mol": -29.3, "gibbs_energy_of_reaction_kcal_per_mol": -28.3}
{"reaction": "COc1ccc(-c2ncccc2C2CC2)cc1 + [H][H] (hydrogen) -> COc1ccc(-c2ncccc2C(C)C)cc1", "type": "opening of the three-membered ring with hydrogen", "reaction_enthalpy_kcal_per_mol": -36.3, "gibbs_energy_of_reaction_kcal_per_mol": -28.3}
{"reaction": "COc1ccc(-c2ncccc2C2CC2)cc1 + O[N+](=O)[O-] (nitric acid) -> COc1ccc(-c2nccc([N+](=O)[O-])c2C2CC2)cc1 + O (water)", "type": "nitration of the aromatic ring with nitric acid", "reaction_enthalpy_kcal_per_mol": -26.8, "gibbs_energy_of_reaction_kcal_per_mol": -25.0}
{"reaction": "COc1ccc(-c2ncccc2C2CC2)cc1 + ClCl (chlorine) -> COc1ccc(-c2ncc(Cl)cc2C2CC2)cc1 + Cl (hydrogen chloride)", "type": "chlorination of the aromatic ring", "reaction_enthalpy_kcal_per_mol": -28.9, "gibbs_energy_of_reaction_kcal_per_mol": -28.2}
{"reaction": "OCCc1cnsn1 + ClCl (chlorine) -> OCC(Cl)c1cnsn1 + Cl (hydrogen chloride)", "type": "chlorination of a saturated carbon", "reaction_enthalpy_kcal_per_mol": -28.1, "gibbs_energy_of_reaction_kcal_per_mol": -27.4}
{"reaction": "OCCc1cnsn1 -> C=Cc1cnsn1 + O (water)", "type": "loss of water", "reaction_enthalpy_kcal_per_mol": 8.8, "gibbs_energy_of_reaction_kcal_per_mol": -2.8}
{"reaction": "OCCc1cnsn1 -> O=CCc1cnsn1 + [H][H] (hydrogen)", "type": "loss of hydrogen from the alcohol", "reaction_enthalpy_kcal_per_mol": 20.0, "gibbs_energy_of_reaction_kcal_per_mol": 10.7}
{"reaction": "OCCc1cnsn1 + ClCl (chlorine) -> OCCc1nsnc1Cl + Cl (hydrogen chloride)", "type": "chlorination of the aromatic ring", "reaction_enthalpy_kcal_per_mol": -28.2, "gibbs_energy_of_reaction_kcal_per_mol": -27.7}
{"reaction": "OCCc1cnsn1 + C (methane) -> CCc1cnsn1 + CO (methanol)", "type": "exchange of groups with methane", "reaction_enthalpy_kcal_per_mol": 7.4, "gibbs_energy_of_reaction_kcal_per_mol": 4.7}
{"reaction": "OCCc1cnsn1 + ClCl (chlorine) -> OC(Cl)Cc1cnsn1 + Cl (hydrogen chloride)", "type": "chlorination of a saturated carbon", "reaction_enthalpy_kcal_per_mol": -34.3, "gibbs_energy_of_reaction_kcal_per_mol": -33.6}
{"reaction": "OCCc1cnsn1 + C (methane) -> CCO (ethanol) + Cc1cnsn1", "type": "exchange of groups with methane", "reaction_enthalpy_kcal_per_mol": 4.2, "gibbs_energy_of_reaction_kcal_per_mol": 1.0}
{"reaction": "OCCc1cnsn1 + O[N+](=O)[O-] (nitric acid) -> O=[N+]([O-])c1nsnc1CCO + O (water)", "type": "nitration of the aromatic ring with nitric acid", "reaction_enthalpy_kcal_per_mol": -22.6, "gibbs_energy_of_reaction_kcal_per_mol": -21.1}
{"reaction": "CS(=O)(=O)CNCF + ClCl (chlorine) -> CS(=O)(=O)CNC(F)Cl + Cl (hydrogen chloride)", "type": "chlorination of a saturated carbon", "reaction_enthalpy_kcal_per_mol": -28.8, "gibbs_energy_of_reaction_kcal_per_mol": -28.2}
{"reaction": "CS(=O)(=O)CNCF + ClCl (chlorine) -> O=S(=O)(CCl)CNCF + Cl (hydrogen chloride)", "type": "chlorination of a saturated carbon", "reaction_enthalpy_kcal_per_mol": -23.5, "gibbs_energy_of_reaction_kcal_per_mol": -22.8}
{"reaction": "CCc1ccc(O)o1 + O[N+](=O)[O-] (nitric acid) -> CCc1oc(O)cc1[N+](=O)[O-] + O (water)", "type": "nitration of the aromatic ring with nitric acid", "reaction_enthalpy_kcal_per_mol": -28.9, "gibbs_energy_of_reaction_kcal_per_mol": -27.4}
{"reaction": "CCc1ccc(O)o1 + ClCl (chlorine) -> CC(Cl)c1ccc(O)o1 + Cl (hydrogen chloride)", "type": "chlorination of a saturated carbon", "reaction_enthalpy_kcal_per_mol": -29.6, "gibbs_energy_of_reaction_kcal_per_mol": -28.7}
{"reaction": "CCc1ccc(O)o1 + ClCl (chlorine) -> CCc1oc(O)cc1Cl + Cl (hydrogen chloride)", "type": "chlorination of the aromatic ring", "reaction_enthalpy_kcal_per_mol": -27.3, "gibbs_energy_of_reaction_kcal_per_mol": -26.8}
{"reaction": "CCc1ccc(O)o1 + O[N+](=O)[O-] (nitric acid) -> CCc1cc([N+](=O)[O-])c(O)o1 + O (water)", "type": "nitration of the aromatic ring with nitric acid", "reaction_enthalpy_kcal_per_mol": -35.5, "gibbs_energy_of_reaction_kcal_per_mol": -33.0}
{"reaction": "CCc1ccc(O)o1 + C (methane) -> CC (ethane) + Cc1ccc(O)o1", "type": "exchange of groups with methane", "reaction_enthalpy_kcal_per_mol": 2.4, "gibbs_energy_of_reaction_kcal_per_mol": 1.6}
{"reaction": "CCc1ccc(O)o1 + ClCl (chlorine) -> CCc1cc(Cl)c(O)o1 + Cl (hydrogen chloride)", "type": "chlorination of the aromatic ring", "reaction_enthalpy_kcal_per_mol": -26.4, "gibbs_energy_of_reaction_kcal_per_mol": -25.7}
{"reaction": "CCc1ccc(O)o1 + ClCl (chlorine) -> Oc1ccc(CCCl)o1 + Cl (hydrogen chloride)", "type": "chlorination of a saturated carbon", "reaction_enthalpy_kcal_per_mol": -28.5, "gibbs_energy_of_reaction_kcal_per_mol": -28.1}
{"reaction": "NC(=O)CC(O)CC(N)=O + ClCl (chlorine) -> NC(=O)CC(O)C(Cl)C(N)=O + Cl (hydrogen chloride)", "type": "chlorination of a saturated carbon", "reaction_enthalpy_kcal_per_mol": -26.2, "gibbs_energy_of_reaction_kcal_per_mol": -26.1}
{"reaction": "NC(=O)CC(O)CC(N)=O + O (water) -> N (ammonia) + NC(=O)CC(O)CC(=O)O", "type": "hydrolysis of the C(=O)-N bond", "reaction_enthalpy_kcal_per_mol": 2.4, "gibbs_energy_of_reaction_kcal_per_mol": 1.8}
{"reaction": "NC(=O)CC(O)CC(N)=O -> NC(=O)CC(=O)CC(N)=O + [H][H] (hydrogen)", "type": "loss of hydrogen from the alcohol", "reaction_enthalpy_kcal_per_mol": 18.9, "gibbs_energy_of_reaction_kcal_per_mol": 9.3}
{"reaction": "NC(=O)CC(O)CC(N)=O + C (methane) -> CCC(O)CC(N)=O + NC=O (formamide)", "type": "exchange of groups with methane", "reaction_enthalpy_kcal_per_mol": 11.1, "gibbs_energy_of_reaction_kcal_per_mol": 7.4}
{"reaction": "NC(=O)CC(O)CC(N)=O -> NC(=O)C=CCC(N)=O + O (water)", "type": "loss of water", "reaction_enthalpy_kcal_per_mol": 12.9, "gibbs_energy_of_reaction_kcal_per_mol": 0.8}
{"reaction": "NC(=O)CC(O)CC(N)=O + ClCl (chlorine) -> NC(=O)CC(O)(Cl)CC(N)=O + Cl (hydrogen chloride)", "type": "chlorination of a saturated carbon", "reaction_enthalpy_kcal_per_mol": -33.7, "gibbs_energy_of_reaction_kcal_per_mol": -32.7}
{"reaction": "NC(=O)CC(O)CC(N)=O + C (methane) -> CCC(N)=O + NC(=O)CCO", "type": "exchange of groups with methane", "reaction_enthalpy_kcal_per_mol": 9.6, "gibbs_energy_of_reaction_kcal_per_mol": 4.9}
{"reaction": "CSC1CCC(=O)C(C(N)=O)C1 + O (water) -> CSC1CCC(O)(O)C(C(N)=O)C1", "type": "hydration of the carbonyl group", "reaction_enthalpy_kcal_per_mol": -9.0, "gibbs_energy_of_reaction_kcal_per_mol": 2.7}
{"reaction": "CSC1CCC(=O)C(C(N)=O)C1 + [H][H] (hydrogen) -> CSC1CCC(O)C(C(N)=O)C1", "type": "hydrogenation of the C=O bond", "reaction_enthalpy_kcal_per_mol": -16.1, "gibbs_energy_of_reaction_kcal_per_mol": -7.6}
{"reaction": "CSC1CCC(=O)C(C(N)=O)C1 + OO (hydrogen peroxide) -> CS(=O)C1CCC(=O)C(C(N)=O)C1 + O (water)", "type": "oxidation of the sulfur atom with hydrogen peroxide", "reaction_enthalpy_kcal_per_mol": -52.1, "gibbs_energy_of_reaction_kcal_per_mol": -50.6}
{"reaction": "CSC1CCC(=O)C(C(N)=O)C1 + ClCl (chlorine) -> NC(=O)C1CC(SCCl)CCC1=O + Cl (hydrogen chloride)", "type": "chlorination of a saturated carbon", "reaction_enthalpy_kcal_per_mol": -26.6, "gibbs_energy_of_reaction_kcal_per_mol": -26.0}
{"reaction": "CSC1CCC(=O)C(C(N)=O)C1 + O (water) -> CSC1CCC(=O)C(C(=O)O)C1 + N (ammonia)", "type": "hydrolysis of the C(=O)-N bond", "reaction_enthalpy_kcal_per_mol": 3.0, "gibbs_energy_of_reaction_kcal_per_mol": 3.3}
{"reaction": "CSC1CCC(=O)C(C(N)=O)C1 + C#N (hydrogen cyanide) -> CSC1CCC(O)(C#N)C(C(N)=O)C1", "type": "addition of hydrogen cyanide to the carbonyl group", "reaction_enthalpy_kcal_per_mol": -13.3, "gibbs_energy_of_reaction_kcal_per_mol": -1.9}
{"reaction": "CSC1CCC(=O)C(C(N)=O)C1 + NO (hydroxylamine) -> CSC1CCC(=NO)C(C(N)=O)C1 + O (water)", "type": "oxime formation", "reaction_enthalpy_kcal_per_mol": -11.2, "gibbs_energy_of_reaction_kcal_per_mol": -10.3}
{"reaction": "CSC1CCC(=O)C(C(N)=O)C1 + C (methane) -> CSC1CCC(=O)C(C)C1 + NC=O (formamide)", "type": "exchange of groups with methane", "reaction_enthalpy_kcal_per_mol": 9.4, "gibbs_energy_of_reaction_kcal_per_mol": 6.3}
{"reaction": "C#CC1CCOC1=O + ClCl (chlorine) -> C#CC1(Cl)CCOC1=O + Cl (hydrogen chloride)", "type": "chlorination of a saturated carbon", "reaction_enthalpy_kcal_per_mol": -25.2, "gibbs_energy_of_reaction_kcal_per_mol": -24.5}
{"reaction": "C#CC1CCOC1=O + ClCl (chlorine) -> C#CC1CC(Cl)OC1=O + Cl (hydrogen chloride)", "type": "chlorination of a saturated carbon", "reaction_enthalpy_kcal_per_mol": -31.2, "gibbs_energy_of_reaction_kcal_per_mol": -30.6}
{"reaction": "C#CC1CCOC1=O + C (methane) -> C#C (acetylene) + CC1CCOC1=O", "type": "exchange of groups with methane", "reaction_enthalpy_kcal_per_mol": 2.9, "gibbs_energy_of_reaction_kcal_per_mol": 3.0}
{"reaction": "C#CC1CCOC1=O + [H][H] (hydrogen) -> C=CC1CCOC1=O", "type": "hydrogenation of the C#C bond to C=C", "reaction_enthalpy_kcal_per_mol": -43.0, "gibbs_energy_of_reaction_kcal_per_mol": -33.9}
{"reaction": "OCc1nnc[nH]1 + ClCl (chlorine) -> OCc1nnc(Cl)[nH]1 + Cl (hydrogen chloride)", "type": "chlorination of the aromatic ring", "reaction_enthalpy_kcal_per_mol": -25.9, "gibbs_energy_of_reaction_kcal_per_mol": -25.5}
{"reaction": "OCc1nnc[nH]1 -> O=Cc1nnc[nH]1 + [H][H] (hydrogen)", "type": "loss of hydrogen from the alcohol", "reaction_enthalpy_kcal_per_mol": 16.2, "gibbs_energy_of_reaction_kcal_per_mol": 8.0}
{"reaction": "OCc1nnc[nH]1 + O[N+](=O)[O-] (nitric acid) -> O=[N+]([O-])c1nnc(CO)[nH]1 + O (water)", "type": "nitration of the aromatic ring with nitric acid", "reaction_enthalpy_kcal_per_mol": -22.7, "gibbs_energy_of_reaction_kcal_per_mol": -21.5}
{"reaction": "OCc1nnc[nH]1 + C (methane) -> CO (methanol) + Cc1nnc[nH]1", "type": "exchange of groups with methane", "reaction_enthalpy_kcal_per_mol": 4.3, "gibbs_energy_of_reaction_kcal_per_mol": 2.3}
{"reaction": "OCc1nnc[nH]1 + ClCl (chlorine) -> OC(Cl)c1nnc[nH]1 + Cl (hydrogen chloride)", "type": "chlorination of a saturated carbon", "reaction_enthalpy_kcal_per_mol": -32.0, "gibbs_energy_of_reaction_kcal_per_mol": -31.1}
{"reaction": "O=S(=O)(CCl)NCF + O (water) -> O=S(=O)(CO)NCF + Cl (hydrogen chloride)", "type": "exchange of chlorine for hydroxyl", "reaction_enthalpy_kcal_per_mol": 1.5, "gibbs_energy_of_reaction_kcal_per_mol": 2.1}
{"reaction": "O=S(=O)(CCl)NCF + ClCl (chlorine) -> O=S(=O)(CCl)NC(F)Cl + Cl (hydrogen chloride)", "type": "chlorination of a saturated carbon", "reaction_enthalpy_kcal_per_mol": -27.2, "gibbs_energy_of_reaction_kcal_per_mol": -26.5}
{"reaction": "O=S(=O)(CCl)NCF + ClCl (chlorine) -> O=S(=O)(NCF)C(Cl)Cl + Cl (hydrogen chloride)", "type": "chlorination of a saturated carbon", "reaction_enthalpy_kcal_per_mol": -21.9, "gibbs_energy_of_reaction_kcal_per_mol": -21.2}